Conformers, calculated (isolated molecules, atoms numbered as in the SMILES, hydrogens last, machine-learned potential, ±0.1 kcal/mol)

CO[C@@]1(CF)CCO[C@H]1C(C)(C)C

conformer: shape, relative energy (kcal/mol)
1: C1-O2-C3-C4 -70°; O2-C3-C4-F5 77°; O8-C9-C10-C11 -167°, 0.00
2: C1-O2-C3-C4 -158°; O2-C3-C4-F5 -173°; O8-C9-C10-C11 -68°, 0.24
3: C1-O2-C3-C4 -56°; O2-C3-C4-F5 -54°; O8-C9-C10-C11 -164°, 0.87
4: C1-O2-C3-C4 -158°; O2-C3-C4-F5 77°; O8-C9-C10-C11 174°, 0.94
5: C1-O2-C3-C4 41°; O2-C3-C4-F5 -75°; O8-C9-C10-C11 -51°, 1.80

CO[C@@]1(CN)[C@H](/C=C/NO)[C@@H]([N+](=O)[O-])OC[C@@H]1S(C)(=O)=O

1: C1-O2-C3-C4 -48°; O2-C3-C4-N5 -56°; C3-C4-N5-H27 36°; C3-C6-C7-C8 -105°; C7-C8-N9-O10 -15°; O2 on C3 axial; C4 on C3 equatorial; C7 on C6 axial; N12 on C11 axial; S18 on C17 axial, 0.00
2: C1-O2-C3-C4 51°; O2-C3-C4-N5 -80°; C3-C4-N5-H27 137°; C3-C6-C7-C8 113°; C7-C8-N9-O10 -133°; O2 on C3 axial; C4 on C3 equatorial; C7 on C6 axial; N12 on C11 axial; S18 on C17 axial; hydrogen bond N5-H···O20 2.23 Å, 1.47
3: C1-O2-C3-C4 -49°; O2-C3-C4-N5 -60°; C3-C4-N5-H27 78°; C3-C6-C7-C8 149°; C7-C8-N9-O10 -134°; O2 on C3 axial; C4 on C3 equatorial; C7 on C6 axial; N12 on C11 axial; S18 on C17 axial, 2.61
4: C1-O2-C3-C4 -24°; O2-C3-C4-N5 174°; C3-C4-N5-H27 -170°; C3-C6-C7-C8 112°; C7-C8-N9-O10 18°; hydrogen bond N5-H···O21 2.23 Å, 3.54
5: C1-O2-C3-C4 -21°; O2-C3-C4-N5 -179°; C3-C4-N5-H27 91°; C3-C6-C7-C8 110°; C7-C8-N9-O10 134°; O2 on C3 equatorial; C4 on C3 axial; C7 on C6 equatorial; N12 on C11 equatorial; S18 on C17 equatorial; hydrogen bond N5-H···O21 2.28 Å, 3.56

CO[C@@]1(CN)[C@H](/C=C\NO)[C@@H]([N+](=O)[O-])OC[C@@H]1S(C)(=O)=O

1: C1-O2-C3-C4 -42°; O2-C3-C4-N5 -62°; C3-C4-N5-H27 139°; C3-C6-C7-C8 102°; C7-C8-N9-O10 149°; O2 on C3 axial; C4 on C3 equatorial; C7 on C6 axial; N12 on C11 axial; S18 on C17 axial; hydrogen bond N5-H···O20 2.29 Å, 0.00
2: C1-O2-C3-C4 57°; O2-C3-C4-N5 54°; C3-C4-N5-H27 -41°; C3-C6-C7-C8 155°; C7-C8-N9-O10 152°; O2 on C3 axial; C4 on C3 equatorial; C7 on C6 axial; N12 on C11 axial; S18 on C17 axial, 0.40
3: C1-O2-C3-C4 62°; O2-C3-C4-N5 54°; C3-C4-N5-H27 174°; C3-C6-C7-C8 147°; C7-C8-N9-O10 48°; O2 on C3 axial; C4 on C3 equatorial; C7 on C6 axial; N12 on C11 axial; S18 on C17 axial; hydrogen bond O10-H···O14 2.17 Å, 0.45
4: C1-O2-C3-C4 -49°; O2-C3-C4-N5 76°; C3-C4-N5-H27 140°; C3-C6-C7-C8 109°; C7-C8-N9-O10 -144°; O2 on C3 axial; C4 on C3 equatorial; C7 on C6 axial; N12 on C11 axial; S18 on C17 axial; hydrogen bond N9-H···N5 2.19 Å, 2.35
5: C1-O2-C3-C4 -41°; O2-C3-C4-N5 -176°; C3-C4-N5-H27 90°; C3-C6-C7-C8 131°; C7-C8-N9-O10 -24°; O2 on C3 equatorial; C4 on C3 axial; C7 on C6 equatorial; N12 on C11 equatorial; S18 on C17 equatorial; hydrogen bond N5-H···O20 2.25 Å; hydrogen bond O10-H···O13 2.16 Å, 2.51

CO[C@@]1(CN)CN[C@@H]2SC[C@@H]21

1: C1-O2-C3-C4 -174°; O2-C3-C4-N5 -61°; C3-C4-N5-H17 58°, 0.00
2: C1-O2-C3-C4 -85°; O2-C3-C4-N5 -64°; C3-C4-N5-H17 174°, 0.30
3: C1-O2-C3-C4 -171°; O2-C3-C4-N5 62°; C3-C4-N5-H17 -180°, 0.54
4: C1-O2-C3-C4 -172°; O2-C3-C4-N5 59°; C3-C4-N5-H17 68°, 1.20
5: C1-O2-C3-C4 -104°; O2-C3-C4-N5 57°; C3-C4-N5-H17 172°, 2.06

CO[C@@]1(CN)CN[C@H]2SC[C@@H]21

1: C1-O2-C3-C4 -60°; O2-C3-C4-N5 -58°; C3-C4-N5-H17 51°, 0.00
2: C1-O2-C3-C4 69°; O2-C3-C4-N5 52°; C3-C4-N5-H17 71°, 0.00
3: C1-O2-C3-C4 170°; O2-C3-C4-N5 -63°; C3-C4-N5-H17 61°, 0.21
4: C1-O2-C3-C4 -58°; O2-C3-C4-N5 -51°; C3-C4-N5-H17 47°, 0.52
5: C1-O2-C3-C4 172°; O2-C3-C4-N5 -58°; C3-C4-N5-H17 54°, 1.01

CO[C@@]1(CN)NCC[C@H]1C(=O)O

1: C1-O2-C3-C4 -64°; O2-C3-C4-N5 -171°; C3-C4-N5-H18 -158°; C8-C9-C10-O11 -170°; C9-C10-O12-H26 178°, 0.00
2: C1-O2-C3-C4 -161°; O2-C3-C4-N5 67°; C3-C4-N5-H18 -65°; C8-C9-C10-O11 -158°; C9-C10-O12-H26 178°, 0.89
3: C1-O2-C3-C4 -55°; O2-C3-C4-N5 -47°; C3-C4-N5-H18 -65°; C8-C9-C10-O11 -94°; C9-C10-O12-H26 9°; hydrogen bond O12-H···O2 1.71 Å, 1.84
4: C1-O2-C3-C4 -162°; O2-C3-C4-N5 -48°; C3-C4-N5-H18 -62°; C8-C9-C10-O11 26°; C9-C10-O12-H26 -179°, 2.92
5: C1-O2-C3-C4 -60°; O2-C3-C4-N5 -59°; C3-C4-N5-H18 56°; C8-C9-C10-O11 -133°; C9-C10-O12-H26 179°, 3.81